A relaxed molecule: calculated positions (Å); atoms in the order of the SMILES, hydrogens last

Positions:
N1 1.389 -0.721 1.776
C2 0.254 0.209 1.723
C3 0.006 0.718 0.310
C4 -0.985 1.879 0.360
O5 -1.027 2.749 1.181
O6 -1.853 1.796 -0.664
C7 -1.516 0.697 -1.528
C8 -0.649 -0.239 -0.689
C9 0.249 -1.078 -1.587
N10 1.238 -1.747 -0.962
O11 0.041 -1.145 -2.788
H12 1.382 -1.218 2.656
H13 2.256 -0.198 1.756
H14 0.380 1.074 2.375
H15 -0.635 -0.326 2.062
H16 0.938 1.121 -0.101
H17 -0.967 1.075 -2.388
H18 -2.441 0.246 -1.867
H19 -1.291 -0.931 -0.135
H20 1.831 -2.329 -1.523
H21 1.401 -1.627 0.034

Bonds of each atom but hydrogen, with their lengths:
N1: C2 1.468, H12 1.011, H13 1.013
C2: N1 1.468, C3 1.522, H14 1.091, H15 1.092
C3: C2 1.522, C4 1.527, C8 1.531, H16 1.095
C4: C3 1.527, O5 1.197, O6 1.345
O5: C4 1.197
O6: C4 1.345, C7 1.438
C7: O6 1.438, C8 1.527, H17 1.088, H18 1.083
C8: C3 1.531, C7 1.527, C9 1.522, H19 1.095
C9: C8 1.522, N10 1.348, O11 1.221
N10: C9 1.348, H20 1.003, H21 1.016
O11: C9 1.221

Double bonds: C4=O5, C9=O11

SMILES: NC[C@@H]1C(=O)OC[C@H]1C(N)=O